Isomers, calculated (gas phase, 298.15 K)

**C8H8FN3O2 (±0.6 kcal/mol)**

isomer: relative enthalpy (kcal/mol)
CC(=O)Nc1ncc(F)cc1C(N)=O: 0.0
OCCNc1cc(F)c2nnoc2c1: 67.0
CCOc1c(F)n[nH]c1C#C/C=N\O: 126.1

**C9H11F3O3 (±0.2 kcal/mol)**

COC(=O)[C@H]1CCC(=O)[C@H](C(F)(F)F)C1: 0.0
COC(=O)[C@H]1CCC(=O)[C@@H](C(F)(F)F)C1: 0.7

**C8H17NO2S (±0.5 kcal/mol)**

CC(C)[C@H]1CC[C@@H](S(N)(=O)=O)C1: 0.0
CN[C@H]1CCCC[C@@H]1S(C)(=O)=O: 13.1
CS(=O)(=O)[C@H]1CCCCNCC1: 21.8